# Conformers of Cc1ccc(CBC(N)=O)cc1 (calculated, isolated molecules, atoms numbered as in the SMILES, hydrogens last, machine-learned potential, ±0.4 kJ/mol)

{"conformer": "1", "shape": "C4-C5-C6-B7 94°; C5-C6-B7-C8 -92°; C6-B7-C8-N9 83°; B7-C8-N9-H21 -3°", "delta_e_kj_per_mol": 0.0}
{"conformer": "2", "shape": "C4-C5-C6-B7 -89°; C5-C6-B7-C8 -92°; C6-B7-C8-N9 177°; B7-C8-N9-H21 180°", "delta_e_kj_per_mol": 2.7}
{"conformer": "3", "shape": "C4-C5-C6-B7 -118°; C5-C6-B7-C8 -142°; C6-B7-C8-N9 -94°; B7-C8-N9-H21 -178°", "delta_e_kj_per_mol": 9.6}
{"conformer": "4", "shape": "C4-C5-C6-B7 89°; C5-C6-B7-C8 -85°; C6-B7-C8-N9 -48°; B7-C8-N9-H21 -8°", "delta_e_kj_per_mol": 15.1}
{"conformer": "5", "shape": "C4-C5-C6-B7 -85°; C5-C6-B7-C8 -160°; C6-B7-C8-N9 -180°; B7-C8-N9-H21 0°", "delta_e_kj_per_mol": 16.5}